Tautomers, calculated (isolated molecules, 298.15 K, from a machine-learned potential, ±0.014 eV)

tautomer A: tautomer B; ΔH (A to B) (eV); ΔG (A to B) (eV); B at equilibrium (%)
- O=C1COC=C1O: Oc1cocc1O; 0.313; 0.290; <1
- O=C1COCC1=O: Oc1cocc1O; -0.016; -0.022; 70